**Bond strengths (computed, gas phase, 298.15 K, some bonds left out, machine-learned potential, ±0.5 kcal/mol)**

**C=CC=C=CCF**

bond	radicals formed	bond dissociation enthalpy (kcal/mol)
C-H	[CH]=CC=C=CCF + [H]	112.1
C-H	C=[C]C=C=CCF + [H]	104.8
C-F	[CH2]C=C=CC=C + [F]	99.2
C-C	[CH]=C + [CH]=C=CCF	94.2
C-H	C=CC=C=C[CH]F + [H]	87.9
C-H	C=C[C]=C=CCF + [H]	86.4
C-H	C=CC=C=[C]CF + [H]	84.0
C-C	[CH]=C=CC=C + [CH2]F	73.9

**CC(=O)C(=O)CCCO**

bond	radicals formed	bond dissociation enthalpy (kcal/mol)
O-H	CC(=O)C(=O)CCC[O] + [H]	105.5
C-H	CC(=O)C(=O)C[CH]CO + [H]	98.4
C-H	[CH2]C(=O)C(=O)CCCO + [H]	95.8
C-O	[CH2]CCC(=O)C(C)=O + [OH]	95.4
C-H	CC(=O)C(=O)CC[CH]O + [H]	94.2
C-H	CC(=O)C(=O)[CH]CCO + [H]	90.2
C-C	[CH2]CC(=O)C(C)=O + [CH2]O	87.5
C-C	CC(=O)[C]=O + [CH2]CCO	85.6
C-C	[CH3] + O=[C]C(=O)CCCO	85.0
C-C	[CH2]C(=O)C(C)=O + [CH2]CO	84.0
C-C	C[C]=O + O=[C]CCCO	74.1

**CN(CBr)C(=O)CN**

bond	radicals formed	bond dissociation enthalpy (kcal/mol)
N-H	CN(CBr)C(=O)C[NH] + [H]	100.4
C-H	CN([CH]Br)C(=O)CN + [H]	96.7
C-H	[CH2]N(CBr)C(=O)CN + [H]	95.2
C-N	C[N]CBr + NC[C]=O	91.9
C-N	[CH3] + NCC(=O)[N]CBr	91.4
C-N	C[N]C(=O)CN + [CH2]Br	91.3
C-N	[CH2]C(=O)N(C)CBr + [NH2]	83.0
C-C	CN([C]=O)CBr + [CH2]N	80.5
C-H	CN(CBr)C(=O)[CH]N + [H]	80.1
C-Br	[CH2]N(C)C(=O)CN + [Br]	64.6

**CN(C)CC(N)O**

bond	radicals formed	bond dissociation enthalpy (kcal/mol)
N-H	CN(C)CC([NH])O + [H]	102.3
C-O	CN(C)C[CH]N + [OH]	94.4
C-H	CN(C)[CH]C(N)O + [H]	94.2
C-H	[CH2]N(C)CC(N)O + [H]	93.8
C-H	CN(C)C[C](N)O + [H]	92.8
C-N	CN(C)C[CH]O + [NH2]	87.5
C-N	C[N]C + [CH2]C(N)O	82.6
C-C	[CH2]N(C)C + N[CH]O	80.9
C-N	[CH3] + C[N]CC(N)O	78.2

**CCOC1(F)CCC1**

bond	radicals formed	bond dissociation enthalpy (kcal/mol)
C-F	CCO[C]1CCC1 + [F]	119.6
C-H	[CH2]COC1(F)CCC1 + [H]	102.7
C-H	CCOC1(F)[CH]CC1 + [H]	101.6
C-H	CCOC1(F)C[CH]C1 + [H]	100.7
C-H	C[CH]OC1(F)CCC1 + [H]	96.1
C-O	CC[O] + F[C]1CCC1	96.1
C-C	[CH3] + [CH2]OC1(F)CCC1	88.7
C-O	[CH2]C + [O]C1(F)CCC1	81.4

**COC(=N)CN(C)C**

bond	radicals formed	bond dissociation enthalpy (kcal/mol)
N-H	COC(=[N])CN(C)C + [H]	99.9
C-O	C[O] + CN(C)C[C]=N	99.1
C-H	[CH2]OC(=N)CN(C)C + [H]	99.1
C-H	[CH2]N(C)CC(=N)OC + [H]	92.8
C-H	COC(=N)[CH]N(C)C + [H]	87.7
C-C	CO[C]=N + [CH2]N(C)C	87.1
C-O	[CH3] + CN(C)CC(=N)[O]	81.3
C-N	C[N]CC(=N)OC + [CH3]	78.4
C-N	[CH2]C(=N)OC + C[N]C	74.4